Isomers (calculated, isolated molecules, 298.15 K, machine-learned potential, ±1.7 kJ/mol):

C15H21NO4S2

| isomer | ΔH relative to the lowest isomer listed (kJ/mol) |
| --- | --- |
| CS[C@](C=O)(CC[C@@]1(S(C)(=O)=O)CCON1)c1ccccc1 | 3.0 |
| CS[C@](C=O)(CC[C@]1(S(C)(=O)=O)CCON1)c1ccccc1 | 0.0 |

C4H6BN3O3

| isomer | ΔH relative to the lowest isomer listed (kJ/mol) |
| --- | --- |
| Nc1nc(=O)[nH]cc1B(O)O | 0.0 |
| O=C(CB(O)O)c1cnn[nH]1 | 171.5 |
| OCOB(O)c1nccnn1 | 265.8 |